**Computed reaction energies (gas phase, 298.15 K, machine-learned potential, ±3 kJ/mol)**

reaction: type | ΔH (kJ/mol)
NC1CC(=O)OC1=O + ClCl ⇌ NC1(Cl)CC(=O)OC1=O + Cl: chlorination of a saturated carbon | -130.8
NCC1CC(=O)OC1=O + ClCl ⇌ NCC1C(=O)OC(=O)C1Cl + Cl: chlorination of a saturated carbon | -103.5
Nc1ccc(C2CC(=O)OC2=O)cc1 + ClCl ⇌ Nc1ccc(C2CC(=O)OC2=O)c(Cl)c1 + Cl: chlorination of the aromatic ring | -127.3